Enthalpies of isomers, computed (isolated molecules, 298.15 K)

C8H9NO2 (±0.2 kcal/mol):

isomer	ΔH relative to the lowest isomer listed (kcal/mol)
CC(=O)O[C@H]1C[C@@H]1/C=C/C#N	0.7
CC(=O)O[C@H]1C[C@H]1/C=C/C#N	0.4
CC(=O)O[C@H]1C[C@H]1/C=C\C#N	0.3
CC(=O)O[C@H]1C[C@@H]1/C=C\C#N	0.0

C9H16N2O2 (±0.2 kcal/mol):

isomer	ΔH relative to the lowest isomer listed (kcal/mol)
CC(=O)N[C@H]1CC[C@@H](N(C)C)C1=O	1.0
CC(=O)N[C@H]1CC[C@H](N(C)C)C1=O	0.0

C10H10N6O4 (±0.9 kcal/mol):

isomer	ΔH relative to the lowest isomer listed (kcal/mol)
NNCc1ccc(C(=O)OCC(=O)c2nnco2)nn1	71.1
CO[C@H](COC(=O)c1cnnnc1)C(=O)c1nnc[nH]1	65.5
Cc1cn(C(=O)Nc2nnn(C(=O)O)n2)c2c1OCC2	31.2
COC(=O)N(C(=O)Nc1nonc1C)c1ccncn1	29.3
COC(=O)c1ncn(C(=O)N[C@]2(C(N)=O)C[C@@H]2C#N)n1	0.0